Conformers (computed, gas phase, atoms numbered as in the SMILES, hydrogens last, ±0.4 kJ/mol):

OCC/C=C/[C@H]1OCN[C@H]2CC[C@@H]12:

conformer	shape	ΔE (kJ/mol)
1	H14-O1-C2-C3 -50°; O1-C2-C3-C4 63°; C2-C3-C4-C5 -108°; C4-C5-C6-O7 -10°; C5 on C6 equatorial; C11 on C10 axial; C12 on C13 axial	0.00
2	H14-O1-C2-C3 -54°; O1-C2-C3-C4 65°; C2-C3-C4-C5 15°; C4-C5-C6-O7 122°; C5 on C6 equatorial; C11 on C10 axial; C12 on C13 axial	5.90
3	H14-O1-C2-C3 -64°; O1-C2-C3-C4 -175°; C2-C3-C4-C5 -116°; C4-C5-C6-O7 -8°; C5 on C6 equatorial; C11 on C10 axial; C12 on C13 axial	7.32
4	H14-O1-C2-C3 179°; O1-C2-C3-C4 -62°; C2-C3-C4-C5 -117°; C4-C5-C6-O7 128°; C5 on C6 equatorial; C11 on C10 axial; C12 on C13 axial	7.61
5	H14-O1-C2-C3 -174°; O1-C2-C3-C4 65°; C2-C3-C4-C5 122°; C4-C5-C6-O7 -5°; C5 on C6 equatorial; C11 on C10 axial; C12 on C13 axial	8.48

OCC/C=C/[C@H]1OCN[C@@H]2CC[C@@H]21:

conformer	shape	ΔE (kJ/mol)
1	H14-O1-C2-C3 -51°; O1-C2-C3-C4 64°; C2-C3-C4-C5 -110°; C4-C5-C6-O7 8°	0.00
2	H14-O1-C2-C3 -177°; O1-C2-C3-C4 -175°; C2-C3-C4-C5 -114°; C4-C5-C6-O7 -122°	4.79
3	H14-O1-C2-C3 57°; O1-C2-C3-C4 58°; C2-C3-C4-C5 -117°; C4-C5-C6-O7 -119°	4.95
4	H14-O1-C2-C3 174°; O1-C2-C3-C4 -65°; C2-C3-C4-C5 -120°; C4-C5-C6-O7 12°	6.69
5	H14-O1-C2-C3 180°; O1-C2-C3-C4 179°; C2-C3-C4-C5 2°; C4-C5-C6-O7 -121°; C5 on C6 axial; C11 on C10 axial; C12 on C13 axial	7.53

OCC/C=C/c1cscn1:

conformer	shape	ΔE (kJ/mol)
1	H11-O1-C2-C3 -52°; O1-C2-C3-C4 63°; C2-C3-C4-C5 -109°; C4-C5-C6-C7 177°	0.00
2	H11-O1-C2-C3 -179°; O1-C2-C3-C4 -176°; C2-C3-C4-C5 -119°; C4-C5-C6-C7 179°	6.10
3	H11-O1-C2-C3 -48°; O1-C2-C3-C4 66°; C2-C3-C4-C5 13°; C4-C5-C6-C7 179°	6.15
4	H11-O1-C2-C3 -66°; O1-C2-C3-C4 -175°; C2-C3-C4-C5 -117°; C4-C5-C6-C7 178°	6.69
5	H11-O1-C2-C3 174°; O1-C2-C3-C4 -65°; C2-C3-C4-C5 -123°; C4-C5-C6-C7 179°	7.27

OCC/C=C\c1cscn1:

conformer	shape	ΔE (kJ/mol)
1	H11-O1-C2-C3 28°; O1-C2-C3-C4 61°; C2-C3-C4-C5 -99°; C4-C5-C6-C7 -157°; hydrogen bond O1-H···N10 1.99 Å	0.00
2	H11-O1-C2-C3 -60°; O1-C2-C3-C4 63°; C2-C3-C4-C5 -103°; C4-C5-C6-C7 33°	5.52
3	H11-O1-C2-C3 -65°; O1-C2-C3-C4 180°; C2-C3-C4-C5 -86°; C4-C5-C6-C7 -173°	8.91
4	H11-O1-C2-C3 175°; O1-C2-C3-C4 174°; C2-C3-C4-C5 91°; C4-C5-C6-C7 168°	12.34
5	H11-O1-C2-C3 64°; O1-C2-C3-C4 61°; C2-C3-C4-C5 144°; C4-C5-C6-C7 -175°	13.02

OCC/C=C/c1n[nH]c(/C=N\c2cccs2)n1:

conformer	shape	ΔE (kJ/mol)
1	H18-O1-C2-C3 -52°; O1-C2-C3-C4 64°; C2-C3-C4-C5 -108°; C4-C5-C6-N7 179°; N8-C9-C10-N11 -2°	0.00
2	H18-O1-C2-C3 52°; O1-C2-C3-C4 -65°; C2-C3-C4-C5 107°; C4-C5-C6-N7 0°; N8-C9-C10-N11 2°	3.86
3	H18-O1-C2-C3 173°; O1-C2-C3-C4 -64°; C2-C3-C4-C5 -122°; C4-C5-C6-N7 -179°; N8-C9-C10-N11 -2°	5.73
4	H18-O1-C2-C3 175°; O1-C2-C3-C4 -65°; C2-C3-C4-C5 -125°; C4-C5-C6-N7 178°; N8-C9-C10-N11 0°	5.79
5	H18-O1-C2-C3 -65°; O1-C2-C3-C4 179°; C2-C3-C4-C5 114°; C4-C5-C6-N7 178°; N8-C9-C10-N11 -4°	6.07

OCC/C=C\c1n[nH]c(/C=N\c2cccs2)n1:

conformer	shape	ΔE (kJ/mol)
1	H18-O1-C2-C3 31°; O1-C2-C3-C4 61°; C2-C3-C4-C5 -97°; C4-C5-C6-N7 -160°; N8-C9-C10-N11 0°; hydrogen bond O1-H···N17 2.01 Å	0.00
2	H18-O1-C2-C3 33°; O1-C2-C3-C4 60°; C2-C3-C4-C5 -98°; C4-C5-C6-N7 25°; N8-C9-C10-N11 2°; hydrogen bond O1-H···N7 2.05 Å	3.10
3	H18-O1-C2-C3 -64°; O1-C2-C3-C4 179°; C2-C3-C4-C5 -84°; C4-C5-C6-N7 -175°; N8-C9-C10-N11 1°	8.24
4	H18-O1-C2-C3 -65°; O1-C2-C3-C4 178°; C2-C3-C4-C5 -85°; C4-C5-C6-N7 10°; N8-C9-C10-N11 4°	9.66